Deprotonation enthalpies, computed (isolated molecules, 298.15 K, ±3 kJ/mol)

O=C1CC(C2CC2)CCN1c1ccccc1:

| ion formed | atom | deprotonation enthalpy (kJ/mol) |
| --- | --- | --- |
| O=C1[CH-]C(C2CC2)CCN1c1ccccc1 | C | 1530 |

N#CN1CCCCCCC1C(O)C1CCCSc2snnc21:

| ion formed | atom | deprotonation enthalpy (kJ/mol) |
| --- | --- | --- |
| N#CN1CCCCCCC1C([O-])C1CCCSc2snnc21 | O | 1495 |